Conformers, computed (isolated molecules, atoms numbered as in the SMILES, hydrogens last, ±0.004 eV):

C#CC/C=C/C=C\C(C)(C)C

conformer	shape	energy above the lowest (eV)
1	C2-C3-C4-C5 0°; C4-C5-C6-C7 180°; C6-C7-C8-C9 61°	0.000
2	C2-C3-C4-C5 0°; C4-C5-C6-C7 -180°; C6-C7-C8-C9 0°	0.020
3	C2-C3-C4-C5 -122°; C4-C5-C6-C7 -179°; C6-C7-C8-C9 180°	0.042
4	C2-C3-C4-C5 -122°; C4-C5-C6-C7 180°; C6-C7-C8-C9 0°	0.057

C#CC/C=C\C=C\C(C)(C)C

conformer	shape	energy above the lowest (eV)
1	C2-C3-C4-C5 -126°; C4-C5-C6-C7 -179°; C6-C7-C8-C9 -121°	0.000
2	C2-C3-C4-C5 -117°; C4-C5-C6-C7 -180°; C6-C7-C8-C9 -121°	0.001
3	C2-C3-C4-C5 -102°; C4-C5-C6-C7 43°; C6-C7-C8-C9 122°	0.085
4	C2-C3-C4-C5 -141°; C4-C5-C6-C7 -42°; C6-C7-C8-C9 -121°	0.108

C#CC/C=C/C=C/C(C)C

conformer	shape	energy above the lowest (eV)
1	C2-C3-C4-C5 0°; C4-C5-C6-C7 -180°; C6-C7-C8-C9 -119°	0.000
2	C2-C3-C4-C5 1°; C4-C5-C6-C7 -179°; C6-C7-C8-C9 3°	0.013
3	C2-C3-C4-C5 122°; C4-C5-C6-C7 179°; C6-C7-C8-C9 -120°	0.024
4	C2-C3-C4-C5 124°; C4-C5-C6-C7 180°; C6-C7-C8-C9 2°	0.036
5	C2-C3-C4-C5 -122°; C4-C5-C6-C7 -180°; C6-C7-C8-C9 3°	0.036

C#CC/C=C/C=C\C(C)C

conformer	shape	energy above the lowest (eV)
1	C2-C3-C4-C5 0°; C4-C5-C6-C7 180°; C6-C7-C8-C9 -119°	0.000
2	C2-C3-C4-C5 -120°; C4-C5-C6-C7 -179°; C6-C7-C8-C9 -120°	0.032
3	C2-C3-C4-C5 0°; C4-C5-C6-C7 -180°; C6-C7-C8-C9 -64°	0.121
4	C2-C3-C4-C5 -2°; C4-C5-C6-C7 -43°; C6-C7-C8-C9 -130°	0.135
5	C2-C3-C4-C5 -122°; C4-C5-C6-C7 -179°; C6-C7-C8-C9 63°	0.162

C#CC/C=C/C=C/C(F)(F)F

conformer	shape	energy above the lowest (eV)
1	C2-C3-C4-C5 0°; C4-C5-C6-C7 -180°; C6-C7-C8-F9 0°	0.000
2	C2-C3-C4-C5 -121°; C4-C5-C6-C7 -179°; C6-C7-C8-F9 -120°	0.037
3	C2-C3-C4-C5 0°; C4-C5-C6-C7 -35°; C6-C7-C8-F9 -121°	0.129
4	C2-C3-C4-C5 -124°; C4-C5-C6-C7 -35°; C6-C7-C8-F9 120°	0.160
5	C2-C3-C4-C5 125°; C4-C5-C6-C7 -35°; C6-C7-C8-F9 0°	0.163

C#CC/C=C/C=C\C(F)(F)F

conformer	shape	energy above the lowest (eV)
1	C2-C3-C4-C5 0°; C4-C5-C6-C7 -180°; C6-C7-C8-F9 0°	0.000
2	C2-C3-C4-C5 124°; C4-C5-C6-C7 179°; C6-C7-C8-F9 5°	0.027
3	C2-C3-C4-C5 0°; C4-C5-C6-C7 44°; C6-C7-C8-F9 -83°	0.143
4	C2-C3-C4-C5 122°; C4-C5-C6-C7 -45°; C6-C7-C8-F9 -38°	0.182
5	C2-C3-C4-C5 125°; C4-C5-C6-C7 44°; C6-C7-C8-F9 38°	0.194